## Enthalpies of homolysis, calculated (isolated molecules, 298.15 K, ±1.8 kJ/mol)

### CC(=O)c1nc(O)co1

bond: radicals formed | enthalpy of homolysis (kJ/mol)
C-C: [CH3] + O=[C]c1nc(O)co1 | 371.9
C-C: C[C]=O + Oc1co[c]n1 | 432.5
C-O: CC(=O)c1n[c]co1 + [OH] | 493.1
C-H: [CH2]C(=O)c1nc(O)co1 + [H] | 400.8
O-H: CC(=O)c1nc([O])co1 + [H] | 355.1
C-H: CC(=O)c1nc(O)[c]o1 + [H] | 515.5

### NCC1CC(=O)N1

C-N: [NH2] + [CH2]C1CC(=O)N1 | 360.4
C-C: [CH2]N + O=C1C[CH]N1 | 347.2
N-H: [NH]CC1CC(=O)N1 + [H] | 418.9
C-H: N[CH]C1CC(=O)N1 + [H] | 379.3
C-H: NC[C]1CC(=O)N1 + [H] | 406.2
C-H: NCC1[CH]C(=O)N1 + [H] | 423.8
N-H: NCC1CC(=O)[N]1 + [H] | 453.5

### CC(C)C(F)CBr

C-C: [CH3] + C[CH]C(F)CBr | 371.4
C-C: C[CH]C + F[CH]CBr | 364.5
C-F: CC(C)[CH]CBr + [F] | 461.5
C-C: CC(C)[CH]F + [CH2]Br | 378.1
C-Br: [CH2]C(F)C(C)C + [Br] | 296.3
C-H: [CH2]C(C)C(F)CBr + [H] | 428.6
C-H: C[C](C)C(F)CBr + [H] | 406.3
C-H: CC(C)[C](F)CBr + [H] | 393.3
C-H: CC(C)C(F)[CH]Br + [H] | 414.8